Geometry (calculated, gas phase, Å, at the energy minimum)

17
C4H6F4O3
O 0.349 1.049 1.615
F 0.118 0.253 -2.373
H 1.172 0.379 -0.154
F 1.916 -1.376 1.737
C -1.079 0.200 -1.678
H -1.831 0.730 -2.258
H -1.828 0.638 0.256
C 0.260 0.318 0.439
H 1.198 0.882 2.030
O -0.775 2.244 -0.534
C 1.036 -1.857 0.840
H -0.561 2.635 0.318
F 0.635 -3.044 1.247
F 1.707 -2.004 -0.302
C -0.930 0.861 -0.332
H -1.355 -0.846 -1.562
O -0.035 -1.061 0.710
SMILES: O[C@@H](CF)[C@@H](O)OC(F)(F)F